Proton affinities (calculated, isolated molecules, 298.15 K, ±0.019 eV)

CS(=O)C(N)(O)CC1CCC1

ion formed: atom; proton affinity (eV)
CS(=[OH+])C(N)(O)CC1CCC1: O; 9.579
CS(=O)C([NH3+])(O)CC1CCC1: N; 9.390

CS(=O)CC(N)O

CS(=O)CC([NH3+])O: N; 9.622
CS(=[OH+])CC(N)O: O; 9.441

CSC(C)(N)O

CSC(C)([NH3+])O: N; 9.338